Geometry, computed (isolated molecules, Å, at the energy minimum)

24
C9H12N2O
H -3.9050 -2.0932 -1.2858
C -0.7476 0.1555 -1.2679
H 3.0888 -0.3532 1.3432
H 0.9331 1.0518 -2.2407
C 0.5045 0.9942 -1.2408
H 1.8064 -0.4776 -0.5246
C -2.7994 -0.5832 -0.2287
C -0.9819 -0.7283 -2.3188
H 0.2837 2.0037 -0.9038
H 1.5293 0.6324 3.6397
H -3.5081 -0.5212 0.5852
C 1.4735 0.8201 0.9924
C 2.4977 0.5097 3.1655
C -3.0241 -1.4668 -1.2810
H -0.2761 -0.7796 -3.1388
C -1.6687 0.2236 -0.2199
O 0.7641 1.7107 1.4262
H -2.2848 -2.2186 -3.1503
H -1.4859 0.9083 0.5974
N 2.3012 0.0754 1.7961
H 3.0570 -0.2566 3.6952
N 1.5255 0.4720 -0.3421
C -2.1138 -1.5381 -2.3280
H 3.0307 1.4590 3.2303

Structure: CNC(=O)NCc1ccccc1

11
C2H5ClN2O
H 1.4745 1.1807 1.3087
O 0.0267 1.0257 -1.4709
C -0.0606 -0.0149 -0.8502
H -0.0783 1.8964 0.8707
C 0.3977 1.0163 1.2912
N 0.0431 -0.1333 0.4864
N -0.2132 -1.2153 -1.5795
Cl -0.9768 -2.5487 -0.8063
H -0.6921 -1.0204 -2.4480
H 0.0397 0.8635 2.3047
H 0.0393 -1.0500 0.8932

Structure: CNC(=O)NCl

11
C2H5FN2O
N 0.4260 -0.0221 -0.2538
O -1.7632 0.2862 0.3099
H 1.3439 1.1050 -1.7302
H -0.3932 1.3897 -1.5303
H 1.2319 -0.5898 -0.0706
C -0.7277 -0.3436 0.3493
H -1.2287 -1.4948 1.8970
H 0.7465 2.0608 -0.3604
N -0.7439 -1.6031 1.0128
C 0.5407 1.2087 -1.0069
F 0.5677 -1.9970 1.3832

Structure: CNC(=O)NF

23
C5H14N2OSi
N 0.5062 0.5183 0.3162
H -3.2796 0.0047 -0.4808
H 4.2578 0.2678 -1.9726
H 3.1481 -1.0963 -2.1705
C -1.5835 1.0633 2.1673
H -0.8980 0.9172 3.0035
O 0.7286 -0.9438 -1.4014
C -1.1377 -1.8016 1.1901
H -0.7929 -2.4132 0.3574
C 3.2151 -0.0166 -2.0861
H -0.4868 -1.9872 2.0452
H 2.7102 1.3102 -0.5298
N 2.4866 0.4079 -0.9081
H 2.8187 0.4214 -3.0032
H -2.1464 -2.1202 1.4587
H -2.5854 0.8144 2.5198
C -2.2596 0.3078 -0.7234
Si -1.1231 -0.0074 0.7106
C 1.2110 -0.0545 -0.7150
H -1.9297 -0.2569 -1.5943
H -2.2758 1.3662 -0.9854
H 0.9979 1.1764 0.8970
H -1.5815 2.1221 1.9046

Structure: CNC(=O)N[Si](C)(C)C

18
C6H8N2OS
H -0.9840 -0.2759 0.4432
C -2.9813 0.1520 -0.1616
N 0.4474 0.5902 -1.3808
H 3.1400 0.3820 2.6657
H -3.4730 -0.0852 -1.1004
O -1.5489 1.2097 -2.2684
C -0.9436 0.6574 -1.3687
C 1.5856 -1.0711 0.0653
H 2.7402 -2.0201 1.6981
H -3.3022 -0.5546 0.5985
H -3.2788 1.1583 0.1339
S 1.8311 1.3562 0.8564
C 2.3539 -1.1137 1.2596
H 1.3058 -1.9302 -0.5248
H 0.8524 1.1789 -2.0885
C 1.2316 0.2015 -0.2893
N -1.5486 0.0368 -0.3251
C 2.5725 0.1278 1.7868

Structure: CNC(=O)Nc1cccs1